Calculated positions (Å), relaxed molecules. Atoms in the order of the SMILES, hydrogens last

## CS(=O)(=O)CN(C=O)CC(=O)O

Double bonds: S2=O3, S2=O4, C7=O8, C10=O11

Angles: C1–S2–O3 110°, C1–S2–O4 109°, C1–S2–C5 104°, O3–S2–O4 120°, O3–S2–C5 107°, O4–S2–C5 107°, S2–C5–N6 114°, C5–N6–C7 119°, C5–N6–C9 120°, C7–N6–C9 120°, N6–C7–O8 124°, N6–C9–C10 113°, C9–C10–O11 125°, C9–C10–O12 111°, O11–C10–O12 124°

21
CS(=O)(=O)CN(C=O)CC(=O)O
C -0.474 -2.145 -0.643
S 0.713 -1.638 0.555
O 1.698 -2.665 0.720
O 0.014 -1.123 1.703
C 1.544 -0.242 -0.207
N 0.677 0.867 -0.484
C 0.218 1.038 -1.761
O 0.509 0.321 -2.693
C 0.119 1.646 0.595
C -1.313 1.260 0.913
O -2.048 0.683 0.158
O -1.673 1.714 2.118
H 0.043 -2.391 -1.566
H -1.194 -1.344 -0.784
H -0.953 -3.025 -0.219
H 1.995 -0.583 -1.135
H 2.317 0.024 0.515
H -0.437 1.914 -1.859
H 0.725 1.526 1.488
H 0.115 2.706 0.333
H -2.594 1.457 2.254

## NC/C=C/[C@H](O)c1ccncc1

Double bond: C3=C4
Aromatic bonds: C7:C8, C7:C12, C8:C9, C9:N10, N10:C11, C11:C12

Angles: N1–C2–C3 109°, C2–C3–C4 124°, C3–C4–C5 123°, C4–C5–O6 111°, C4–C5–C7 111°, O6–C5–C7 108°, C5–C7–C8 120°, C5–C7–C12 122°, C8–C7–C12 118°, C7–C8–C9 119°, C8–C9–N10 124°, C9–N10–C11 116°, N10–C11–C12 124°, C7–C12–C11 119°

24
NC/C=C/[C@H](O)c1ccncc1
N 1.912 0.297 3.370
C 1.053 1.329 2.791
C 1.084 1.224 1.300
C 0.005 1.046 0.537
C 0.061 0.941 -0.957
O -0.677 1.992 -1.568
C -0.510 -0.371 -1.436
C 0.069 -1.569 -1.025
C -0.470 -2.766 -1.471
N -1.529 -2.849 -2.283
C -2.073 -1.694 -2.670
C -1.609 -0.441 -2.281
H 1.994 0.422 4.370
H 1.507 -0.617 3.217
H 0.013 1.291 3.134
H 1.461 2.296 3.091
H 2.067 1.272 0.841
H -0.983 0.979 0.982
H 1.110 0.989 -1.272
H -0.367 2.816 -1.186
H 0.926 -1.571 -0.363
H -0.035 -3.708 -1.162
H -2.928 -1.771 -3.329
H -2.089 0.460 -2.631

## C[S@](=O)CN=C=O

Double bonds: S2=O3, N5=C6, C6=O7

Angles: C1–S2–O3 107°, C1–S2–C4 97°, O3–S2–C4 104°, S2–C4–N5 111°, C4–N5–C6 130°, N5–C6–O7 169°

12
C[S@](=O)CN=C=O
C 1.260 1.007 -0.550
S 0.490 -0.524 -1.084
O -0.825 -0.157 -1.662
C 0.076 -1.147 0.586
N -0.920 -0.333 1.197
C -1.981 0.065 0.749
O -3.032 0.514 0.531
H 1.462 1.579 -1.452
H 0.571 1.546 0.096
H 2.193 0.777 -0.037
H 0.980 -1.160 1.191
H -0.273 -2.169 0.434

## CN(C)/C(CN)=N/O

Double bond: C4=N7

Angles: C1–N2–C3 112°, C1–N2–C4 116°, C3–N2–C4 116°, N2–C4–C5 119°, N2–C4–N7 118°, C5–C4–N7 123°, C4–C5–N6 110°, C4–N7–O8 110°

19
CN(C)/C(CN)=N/O
C -0.173 -0.971 -2.071
N -0.269 0.098 -1.093
C -1.651 0.489 -0.845
C 0.527 -0.045 0.032
C 0.553 1.069 1.040
N -0.210 0.685 2.229
N 1.256 -1.100 0.132
O 2.082 -1.016 1.288
H -0.577 -1.915 -1.690
H 0.868 -1.131 -2.337
H -0.735 -0.674 -2.954
H -1.704 1.252 -0.076
H -2.252 -0.364 -0.512
H -2.078 0.880 -1.767
H 0.103 1.956 0.599
H 1.603 1.293 1.245
H -0.179 1.434 2.908
H 0.248 -0.111 2.656
H 2.589 -1.826 1.217